Relaxed molecules: calculated positions (Å); atoms in no particular order

H1: at (1.882, -1.068, 0.915)
C2: at (-0.684, -0.856, -0.195)
H3: at (0.720, -0.307, -1.689)
H4: at (2.125, 1.867, 1.201)
H5: at (2.701, -0.071, -0.295)
H6: at (-1.763, -1.893, 1.285)
C7: at (-1.779, -0.895, -1.222)
C8: at (1.787, -0.188, 0.284)
C9: at (0.543, -0.112, -0.630)
H10: at (0.749, 0.948, 1.842)
H11: at (-2.680, -1.364, -0.831)
O12: at (-0.783, 2.016, -0.064)
H13: at (-0.055, -1.382, 1.760)
C14: at (1.360, 1.134, 0.959)
C15: at (-0.840, -1.399, 1.017)
H16: at (-1.449, -1.453, -2.100)
H17: at (-1.259, 1.488, 0.584)
H18: at (0.979, 2.009, -1.008)
H19: at (-2.022, 0.115, -1.554)
C20: at (0.465, 1.411, -0.258)

Bonds of each atom but hydrogen, with their lengths:
C2: C7 1.502, C9 1.499, C15 1.337
C7: C2 1.502, H11 1.088, H16 1.091, H19 1.091
C8: H1 1.087, H5 1.088, C9 1.546, C14 1.545
C9: C2 1.499, H3 1.091, C8 1.546, C20 1.570
O12: H17 0.962, C20 1.400
C14: H4 1.087, C8 1.545, H10 1.090, C20 1.536
C15: C2 1.337, H6 1.081, H13 1.081
C20: C9 1.570, O12 1.400, C14 1.536, H18 1.088

Double bond: C2=C15

SMILES: C=C(C)[C@@H]1CC[C@@H]1O

Atoms in the order of the SMILES: C15, C2, C7, C9, C8, C14, C20, O12

H1: at (-1.661, -3.151, 3.653)
H2: at (-2.972, -3.070, 1.553)
P3: at (0.549, 1.685, -2.112)
C4: at (0.364, -0.791, -0.711)
H5: at (2.727, 2.697, -1.758)
H6: at (2.135, -0.541, -1.682)
H7: at (1.519, 3.441, -0.693)
C8: at (-1.446, -2.031, 0.462)
C9: at (-1.248, -2.680, 2.773)
N10: at (1.792, -0.466, -0.729)
H11: at (-2.019, -1.998, -0.456)
C12: at (0.811, 0.632, -0.654)
H13: at (0.782, 1.105, 0.325)
H14: at (-0.991, 2.868, -0.604)
H15: at (1.578, 3.864, -2.415)
C16: at (0.026, -2.122, 2.811)
C17: at (-1.036, 2.469, -1.618)
C18: at (-1.984, -2.633, 1.593)
C19: at (-0.172, -1.466, 0.497)
H20: at (-1.840, 1.737, -1.678)
H21: at (-1.263, 3.282, -2.307)
C22: at (1.700, 3.054, -1.696)
H23: at (0.605, -2.163, 3.723)
C24: at (0.564, -1.520, 1.680)
H25: at (-0.080, -1.103, -1.650)
H26: at (1.561, -1.101, 1.694)

Bonds of each atom but hydrogen, with their lengths:
P3: C12 1.817, C17 1.836, C22 1.836
C4: N10 1.465, C12 1.493, C19 1.484, H25 1.085
C8: H11 1.083, C18 1.390, C19 1.394
C9: H1 1.080, C16 1.391, C18 1.392
N10: C4 1.465, H6 1.016, C12 1.474
C12: P3 1.817, C4 1.493, N10 1.474, H13 1.088
C16: C9 1.391, H23 1.081, C24 1.390
C17: P3 1.836, H14 1.091, H20 1.089, H21 1.090
C18: H2 1.081, C8 1.390, C9 1.392
C19: C4 1.484, C8 1.394, C24 1.394
C22: P3 1.836, H5 1.089, H7 1.090, H15 1.090
C24: C16 1.390, C19 1.394, H26 1.082

Aromatic bonds: C8:C18, C8:C19, C9:C16, C9:C18, C16:C24, C19:C24

SMILES: CP(C)[C@@H]1N[C@H]1c1ccccc1

Atoms in the order of the SMILES: C17, P3, C22, C12, N10, C4, C19, C8, C18, C9, C16, C24

C1: at (-0.250, 1.873, 1.960)
C2: at (2.076, -0.870, 1.325)
C3: at (0.754, -0.188, 1.510)
O4: at (-2.926, 0.226, -2.509)
C5: at (-1.975, -0.548, -1.751)
H6: at (-0.980, 1.805, 1.154)
H7: at (0.027, 2.910, 2.116)
H8: at (-2.099, -1.194, -3.853)
H9: at (3.317, 0.797, 1.623)
C10: at (-0.581, -0.089, -1.824)
H11: at (-0.215, 0.260, -2.779)
O12: at (0.944, 1.179, 1.628)
C13: at (0.250, -0.064, -0.782)
H14: at (-2.332, -0.842, -0.773)
C15: at (-2.650, -1.110, -2.923)
H16: at (2.007, -1.929, 1.116)
C17: at (3.254, -0.260, 1.412)
H18: at (4.172, -0.812, 1.275)
O19: at (-0.144, -0.511, 0.448)
H20: at (-3.462, -1.813, -2.787)
H21: at (1.266, 0.296, -0.855)
H22: at (-0.686, 1.469, 2.877)
H23: at (0.234, -0.584, 2.389)

Bonds of each atom but hydrogen, with their lengths:
C1: H6 1.090, H7 1.085, O12 1.420, H22 1.093
C2: C3 1.499, H16 1.082, C17 1.329
C3: C2 1.499, O12 1.385, O19 1.428, H23 1.095
O4: C5 1.442, C15 1.426
C5: O4 1.442, C10 1.469, H14 1.082, C15 1.465
C10: C5 1.469, H11 1.081, C13 1.333
O12: C1 1.420, C3 1.385
C13: C10 1.333, O19 1.367, H21 1.080
C15: O4 1.426, C5 1.465, H8 1.084, H20 1.083
C17: C2 1.329, H9 1.080, H18 1.080
O19: C3 1.428, C13 1.367

Double bonds: C2=C17, C10=C13

SMILES: C=C[C@@H](OC)O/C=C\[C@@H]1CO1

Atoms in the order of the SMILES: C17, C2, C3, O12, C1, O19, C13, C10, C5, C15, O4

C1: at (-0.796, 0.289, -0.447)
H2: at (0.278, 1.100, -1.845)
C3: at (1.302, 1.084, 0.577)
H4: at (-0.792, -1.497, -1.575)
H5: at (-0.377, 0.452, 1.667)
H6: at (0.160, -1.757, 1.332)
O7: at (-0.650, 1.120, -1.593)
C8: at (-0.158, 1.003, 0.753)
H9: at (-0.175, -3.067, 0.213)
H10: at (3.539, 1.207, 0.229)
O11: at (-0.738, 2.281, 0.909)
C12: at (2.490, 1.144, 0.375)
H13: at (-1.869, 0.259, -0.253)
H14: at (0.790, -1.045, -0.959)
H15: at (-0.780, 2.659, 0.025)
C16: at (-0.457, -2.052, 0.484)
H17: at (-1.496, -2.070, 0.810)
C18: at (-0.270, -1.110, -0.700)

Bonds of each atom but hydrogen, with their lengths:
C1: O7 1.423, C8 1.535, H13 1.091, C18 1.516
C3: C8 1.473, C12 1.207
O7: C1 1.423, H2 0.962
C8: C1 1.535, C3 1.473, H5 1.089, O11 1.412
O11: C8 1.412, H15 0.962
C12: C3 1.207, H10 1.061
C16: H6 1.089, H9 1.088, H17 1.089, C18 1.525
C18: C1 1.516, H4 1.090, H14 1.093, C16 1.525

Triple bond: C3#C12

SMILES: C#C[C@@H](O)[C@@H](O)CC

Atoms in the order of the SMILES: C12, C3, C8, O11, C1, O7, C18, C16

S1: at (1.560, 0.755, -1.530)
H2: at (0.446, 1.298, -2.037)
C3: at (-1.723, 1.555, 1.031)
C4: at (1.444, -1.679, -0.205)
H5: at (-0.905, 2.204, 1.333)
H6: at (0.642, -1.390, -2.267)
C7: at (-0.322, -0.264, 0.705)
H8: at (-2.461, 2.106, 0.459)
H9: at (1.594, -2.743, -0.316)
O10: at (-1.243, 0.533, 0.152)
O11: at (0.061, -0.191, 1.843)
H12: at (2.109, -1.167, 0.478)
C13: at (0.907, -0.888, -1.348)
N14: at (0.065, -1.242, -0.211)
H15: at (-2.174, 1.113, 1.914)

Bonds of each atom but hydrogen, with their lengths:
S1: H2 1.339, C13 1.777
C3: H5 1.087, H8 1.084, O10 1.431, H15 1.086
C4: H9 1.080, H12 1.082, C13 1.490, N14 1.447
C7: O10 1.338, O11 1.203, N14 1.395
O10: C3 1.431, C7 1.338
O11: C7 1.203
C13: S1 1.777, C4 1.490, H6 1.080, N14 1.458
N14: C4 1.447, C7 1.395, C13 1.458

Double bond: C7=O11

SMILES: COC(=O)N1C[C@@H]1S

Atoms in the order of the SMILES: C3, O10, C7, O11, N14, C4, C13, S1

C1: at (-0.045, 0.330, 1.870)
H2: at (-1.094, 1.253, -2.737)
H3: at (0.403, -1.052, 3.527)
C4: at (0.468, 0.838, -0.555)
H5: at (-1.887, -1.710, -2.788)
C6: at (2.146, -0.813, 2.394)
C7: at (-1.207, -0.907, -3.066)
C8: at (0.651, 1.045, 0.753)
H9: at (0.503, -2.031, -2.066)
C10: at (-1.472, 0.363, -2.231)
H11: at (0.107, 2.137, 3.154)
H12: at (2.729, -1.479, 3.013)
C13: at (-0.610, 1.357, 2.835)
H14: at (-0.932, -0.784, -0.467)
H15: at (1.366, 1.804, 1.056)
H16: at (-1.193, -0.812, -4.150)
H17: at (1.039, 1.453, -1.245)
C18: at (0.145, -1.039, -2.334)
C19: at (-0.433, -0.152, -1.200)
H20: at (-0.895, -0.250, 1.512)
H21: at (0.932, -0.505, -2.868)
C22: at (0.865, -0.577, 2.669)
H23: at (2.634, -0.364, 1.540)
O24: at (-1.738, 1.341, 3.260)
H25: at (-2.481, 0.555, -1.875)

Bonds of each atom but hydrogen, with their lengths:
C1: C8 1.498, C13 1.518, H20 1.090, C22 1.513
C4: C8 1.337, H17 1.086, C19 1.486
C6: H12 1.080, C22 1.331, H23 1.081
C7: H5 1.088, C10 1.543, H16 1.088, C18 1.543
C8: C1 1.498, C4 1.337, H15 1.086
C10: H2 1.091, C7 1.543, C19 1.552, H25 1.087
C13: C1 1.518, H11 1.106, O24 1.206
C18: C7 1.543, H9 1.088, C19 1.551, H21 1.091
C19: C4 1.486, C10 1.552, H14 1.089, C18 1.551
C22: C1 1.513, H3 1.084, C6 1.331
O24: C13 1.206

Double bonds: C4=C8, C6=C22, C13=O24

SMILES: C=C[C@@H](C=O)/C=C\C1CCC1

Atoms in the order of the SMILES: C6, C22, C1, C13, O24, C8, C4, C19, C18, C7, C10

C1: at (-0.086, -1.766, 2.552)
H2: at (3.109, -0.665, 2.843)
H3: at (2.544, 0.301, 0.619)
O4: at (-1.469, 1.495, 1.167)
C5: at (2.137, -0.816, 2.398)
H6: at (1.938, -0.935, -1.595)
C7: at (1.810, -0.285, 1.155)
C8: at (1.086, -0.303, -1.799)
H9: at (-3.031, 2.004, -1.497)
C10: at (0.543, -0.472, 0.606)
H11: at (-0.593, 1.222, -4.295)
H12: at (1.454, -0.149, -3.915)
C13: at (-0.324, 0.888, -3.302)
H14: at (-0.802, -2.347, 3.112)
H15: at (-3.537, 2.414, 0.118)
C16: at (-0.853, 0.871, -1.065)
C17: at (1.178, -1.547, 3.071)
N18: at (-1.138, 1.256, -2.316)
H19: at (-1.383, -1.375, 0.900)
C20: at (0.242, 0.056, -0.744)
F21: at (1.483, -2.069, 4.272)
C22: at (-1.772, 1.442, -0.009)
C23: at (-0.397, -1.222, 1.315)
N24: at (-2.956, 1.882, -0.502)
C25: at (0.814, 0.122, -3.089)

Bonds of each atom but hydrogen, with their lengths:
C1: H14 1.079, C17 1.384, C23 1.387
O4: C22 1.216
C5: H2 1.080, C7 1.391, C17 1.381
C7: H3 1.081, C5 1.391, C10 1.393
C8: H6 1.080, C20 1.398, C25 1.385
C10: C7 1.393, C20 1.481, C23 1.396
C13: H11 1.082, N18 1.330, C25 1.388
C16: N18 1.340, C20 1.402, C22 1.512
C17: C1 1.384, C5 1.381, F21 1.345
N18: C13 1.330, C16 1.340
C20: C8 1.398, C10 1.481, C16 1.402
F21: C17 1.345
C22: O4 1.216, C16 1.512, N24 1.356
C23: C1 1.387, C10 1.396, H19 1.081
N24: H9 1.005, H15 1.002, C22 1.356
C25: C8 1.385, H12 1.079, C13 1.388

Double bond: O4=C22
Aromatic bonds: C1:C17, C1:C23, C5:C7, C5:C17, C7:C10, C8:C20, C8:C25, C10:C23, C13:N18, C13:C25, C16:N18, C16:C20

SMILES: NC(=O)c1ncccc1-c1ccc(F)cc1

Atoms in the order of the SMILES: N24, C22, O4, C16, N18, C13, C25, C8, C20, C10, C23, C1, C17, F21, C5, C7

H1: at (-0.076, -3.020, -1.158)
N2: at (1.856, 2.575, -1.628)
C3: at (1.835, 1.302, 0.411)
H4: at (0.020, 3.098, -2.389)
H5: at (0.265, 0.569, 2.458)
H6: at (-2.600, -2.764, 0.273)
C7: at (0.443, 1.307, 0.454)
C8: at (-0.702, -0.853, 1.244)
C9: at (-0.665, -2.750, -0.285)
C10: at (2.487, 1.943, -0.635)
C11: at (-0.220, 1.969, -0.578)
H12: at (-2.387, -2.391, -1.306)
H13: at (0.186, -0.801, -0.594)
C14: at (0.521, 2.579, -1.582)
N15: at (-0.301, -1.380, 0.067)
C16: at (-0.313, 0.595, 1.535)
H17: at (-1.245, 1.114, 1.759)
N18: at (-2.060, -2.981, -0.554)
O19: at (-1.347, -1.492, 2.058)
H20: at (-0.374, -3.391, 0.544)
H21: at (-1.301, 2.013, -0.599)
H22: at (3.568, 1.951, -0.679)
H23: at (2.407, 0.808, 1.185)

Bonds of each atom but hydrogen, with their lengths:
N2: C10 1.336, C14 1.336
C3: C7 1.393, C10 1.389, H23 1.082
C7: C3 1.393, C11 1.394, C16 1.499
C8: N15 1.351, C16 1.527, O19 1.219
C9: H1 1.087, N15 1.461, N18 1.439, H20 1.088
C10: N2 1.336, C3 1.389, H22 1.082
C11: C7 1.394, C14 1.389, H21 1.082
C14: N2 1.336, H4 1.082, C11 1.389
N15: C8 1.351, C9 1.461, H13 1.005
C16: H5 1.089, C7 1.499, C8 1.527, H17 1.090
N18: H6 1.011, C9 1.439, H12 1.010
O19: C8 1.219

Double bond: C8=O19
Aromatic bonds: N2:C10, N2:C14, C3:C7, C3:C10, C7:C11, C11:C14

SMILES: NCNC(=O)Cc1ccncc1

Atoms in the order of the SMILES: N18, C9, N15, C8, O19, C16, C7, C11, C14, N2, C10, C3